Bird cut from copper, Cu40, computed

Root-mean-square spreads of the atoms along three axes (Å): as cut 4.4 × 2.7 × 1.5, relaxed 2.6 × 2.2 × 1.6

Energy released: 18.6 eV, error not measured

* * *

House cut from zinc sulfide, Zn15S15, heated, 1.5 ps at each temperature

temperature (K)  bonds left from before heating  pieces  outcome
300              96%                             1       bends but holds
700              94%                             1       bends but holds
1100             89%                             1       bends but holds
1600             77%                             1       rearranges
2200             68%                             1       loses its order